## Calculated enthalpies of homolysis (isolated molecules, 298.15 K, ±0.6 kcal/mol)

### N#CC(CC1CO1)c1ccc(Cl)cc1

{"bond": "C-C", "radicals_formed": "[C]#N + Clc1ccc([CH]CC2CO2)cc1", "enthalpy_of_homolysis_kcal_per_mol": 107.6}
{"bond": "C-C", "radicals_formed": "N#C[CH]c1ccc(Cl)cc1 + [CH2]C1CO1", "enthalpy_of_homolysis_kcal_per_mol": 69.6}
{"bond": "C-C", "radicals_formed": "[CH2]C(C#N)c1ccc(Cl)cc1 + [CH]1CO1", "enthalpy_of_homolysis_kcal_per_mol": 98.8}
{"bond": "C-C", "radicals_formed": "N#C[CH]CC1CO1 + Clc1cc[c]cc1", "enthalpy_of_homolysis_kcal_per_mol": 95.4}
{"bond": "C-Cl", "radicals_formed": "N#CC(CC1CO1)c1cc[c]cc1 + chlorine atom, [Cl]", "enthalpy_of_homolysis_kcal_per_mol": 96.9}
{"bond": "C-H", "radicals_formed": "N#C[C](CC1CO1)c1ccc(Cl)cc1 + hydrogen atom, [H]", "enthalpy_of_homolysis_kcal_per_mol": 82.2}
{"bond": "C-H", "radicals_formed": "N#CC([CH]C1CO1)c1ccc(Cl)cc1 + hydrogen atom, [H]", "enthalpy_of_homolysis_kcal_per_mol": 99.4}
{"bond": "C-H", "radicals_formed": "N#CC(C[C]1CO1)c1ccc(Cl)cc1 + hydrogen atom, [H]", "enthalpy_of_homolysis_kcal_per_mol": 103.4}
{"bond": "C-H", "radicals_formed": "N#CC(CC1[CH]O1)c1ccc(Cl)cc1 + hydrogen atom, [H]", "enthalpy_of_homolysis_kcal_per_mol": 104.2}
{"bond": "C-H", "radicals_formed": "N#CC(CC1CO1)c1[c]cc(Cl)cc1 + hydrogen atom, [H]", "enthalpy_of_homolysis_kcal_per_mol": 113.3}
{"bond": "C-H", "radicals_formed": "N#CC(CC1CO1)c1c[c]c(Cl)cc1 + hydrogen atom, [H]", "enthalpy_of_homolysis_kcal_per_mol": 114.7}

### CC(C)c1nc(Cc2ccccc2)co1

{"bond": "C-C", "radicals_formed": "methyl radical, [CH3] + C[CH]c1nc(Cc2ccccc2)co1", "enthalpy_of_homolysis_kcal_per_mol": 76.7}
{"bond": "C-C", "radicals_formed": "isopropyl radical, C[CH]C + [c]1nc(Cc2ccccc2)co1", "enthalpy_of_homolysis_kcal_per_mol": 110.5}
{"bond": "C-C", "radicals_formed": "CC(C)c1n[c]co1 + benzyl radical, [CH2]c1ccccc1", "enthalpy_of_homolysis_kcal_per_mol": 98.7}
{"bond": "C-C", "radicals_formed": "[CH2]c1coc(C(C)C)n1 + phenyl radical, [c]1ccccc1", "enthalpy_of_homolysis_kcal_per_mol": 91.9}
{"bond": "C-H", "radicals_formed": "[CH2]C(C)c1nc(Cc2ccccc2)co1 + hydrogen atom, [H]", "enthalpy_of_homolysis_kcal_per_mol": 102.6}
{"bond": "C-H", "radicals_formed": "C[C](C)c1nc(Cc2ccccc2)co1 + hydrogen atom, [H]", "enthalpy_of_homolysis_kcal_per_mol": 84.1}
{"bond": "C-H", "radicals_formed": "CC(C)c1nc([CH]c2ccccc2)co1 + hydrogen atom, [H]", "enthalpy_of_homolysis_kcal_per_mol": 82.3}
{"bond": "C-H", "radicals_formed": "CC(C)c1nc(Cc2[c]cccc2)co1 + hydrogen atom, [H]", "enthalpy_of_homolysis_kcal_per_mol": 112.8}
{"bond": "C-H", "radicals_formed": "CC(C)c1nc(Cc2c[c]ccc2)co1 + hydrogen atom, [H]", "enthalpy_of_homolysis_kcal_per_mol": 112.6}
{"bond": "C-H", "radicals_formed": "CC(C)c1nc(Cc2cc[c]cc2)co1 + hydrogen atom, [H]", "enthalpy_of_homolysis_kcal_per_mol": 112.9}
{"bond": "C-H", "radicals_formed": "CC(C)c1nc(Cc2ccccc2)[c]o1 + hydrogen atom, [H]", "enthalpy_of_homolysis_kcal_per_mol": 121.6}